Calculated enthalpies of homolysis (isolated molecules, 298.15 K, some bonds left out, from a machine-learned potential, ±0.6 kcal/mol)

O=C(O)c1ccc(OS(=O)(=O)O)cc1:

bond: radicals formed, enthalpy of homolysis (kcal/mol)
- C-H: O=C(O)c1c[c]c(OS(=O)(=O)O)cc1 + [H], 115.3
- C-H: O=C(O)c1[c]cc(OS(=O)(=O)O)cc1 + [H], 114.6
- O-H: [O]C(=O)c1ccc(OS(=O)(=O)O)cc1 + [H], 110.3
- C-O: O=[C]c1ccc(OS(=O)(=O)O)cc1 + [OH], 110.1
- O-H: [O]S(=O)(=O)Oc1ccc(C(=O)O)cc1 + [H], 109.2
- C-C: O=[C]O + O=S(=O)(O)Oc1cc[c]cc1, 106.9
- C-O: O=C(O)c1cc[c]cc1 + [O]S(=O)(=O)O, 101.1
- O-S: O=C(O)c1ccc(O[S](=O)=O)cc1 + [OH], 92.4
- O-S: [O]c1ccc(C(=O)O)cc1 + O=[S](=O)O, 61.3

O=C(OO)c1ccc(Cc2ccccc2)cc1:

- C-H: O=C(OO)c1[c]cc(Cc2ccccc2)cc1 + [H], 113.8
- C-H: O=C(OO)c1c[c]c(Cc2ccccc2)cc1 + [H], 113.1
- C-H: O=C(OO)c1ccc(Cc2cc[c]cc2)cc1 + [H], 113.0
- C-H: O=C(OO)c1ccc(Cc2[c]cccc2)cc1 + [H], 112.7
- C-H: O=C(OO)c1ccc(Cc2c[c]ccc2)cc1 + [H], 112.7
- O-H: [O]OC(=O)c1ccc(Cc2ccccc2)cc1 + [H], 97.2
- C-C: O=C(OO)c1cc[c]cc1 + [CH2]c1ccccc1, 91.4
- C-C: [CH2]c1ccc(C(=O)OO)cc1 + [c]1ccccc1, 90.0
- C-H: O=C(OO)c1ccc([CH]c2ccccc2)cc1 + [H], 82.6
- C-O: O=[C]c1ccc(Cc2ccccc2)cc1 + [O]O, 82.3
- O-O: [O]C(=O)c1ccc(Cc2ccccc2)cc1 + [OH], 45.3